Calculated conformers (gas phase, atoms numbered as in the SMILES, hydrogens last, ±0.4 kJ/mol)

**C(=N/[C@H]1NCC[C@H]2NCCC[C@H]21)/c1ccnnc1**

conformer	shape	energy above the lowest (kJ/mol)
1	C1-N2-C3-N4 -6°; N2-C1-C13-C14 -51°; N2 on C3 equatorial; N8 on C7 equatorial; C11 on C12 axial; C6 on C7 axial; C3 on C12 equatorial	0.0
2	C1-N2-C3-N4 138°; N2-C1-C13-C14 40°	15.1
3	C1-N2-C3-N4 94°; N2-C1-C13-C14 -42°	17.2
4	C1-N2-C3-N4 165°; N2-C1-C13-C14 -64°	17.8
5	C1-N2-C3-N4 155°; N2-C1-C13-C14 115°	19.9

**C(=N/[C@H]1NCC[C@H]2NCCC[C@@H]21)/c1ccnnc1**

conformer	shape	energy above the lowest (kJ/mol)
1	C1-N2-C3-N4 93°; N2-C1-C13-C14 -40°; N2 on C3 equatorial; N8 on C7 equatorial; C11 on C12 equatorial; C6 on C7 equatorial; C3 on C12 equatorial	0.0
2	C1-N2-C3-N4 95°; N2-C1-C13-C14 142°; N2 on C3 equatorial; N8 on C7 equatorial; C11 on C12 equatorial; C6 on C7 equatorial; C3 on C12 equatorial	1.6

**C(=N/[C@H]1NCC[C@@H]2NCCC[C@H]12)/c1ccnnc1**

conformer	shape	energy above the lowest (kJ/mol)
1	C1-N2-C3-N4 94°; N2-C1-C13-C14 -40°; N2 on C3 equatorial; N8 on C7 axial; C11 on C12 equatorial; C6 on C7 equatorial; C3 on C12 axial	0.0
2	C1-N2-C3-N4 95°; N2-C1-C13-C14 141°; N2 on C3 equatorial; N8 on C7 axial; C11 on C12 equatorial; C6 on C7 equatorial; C3 on C12 axial	2.6
3	C1-N2-C3-N4 138°; N2-C1-C13-C14 36°; N2 on C3 axial; N8 on C7 equatorial; C11 on C12 axial; C6 on C7 axial; C3 on C12 equatorial	12.3
4	C1-N2-C3-N4 151°; N2-C1-C13-C14 109°; N2 on C3 axial; N8 on C7 equatorial; C11 on C12 axial; C6 on C7 axial; C3 on C12 equatorial	18.3
5	C1-N2-C3-N4 152°; N2-C1-C13-C14 -72°; N2 on C3 axial; N8 on C7 equatorial; C11 on C12 axial; C6 on C7 axial; C3 on C12 equatorial	18.5

**C(=N/C1NCCCN1)/[C@H]1CC[C@H]2CO[C@H]2C1**

conformer	shape	energy above the lowest (kJ/mol)
1	C1-N2-C3-N4 -154°; N2-C1-C9-C10 104°	0.0
2	C1-N2-C3-N4 -66°; N2-C1-C9-C10 106°	0.2
3	C1-N2-C3-N4 -102°; N2-C1-C9-C10 84°	1.2
4	C1-N2-C3-N4 -107°; N2-C1-C9-C10 -74°	3.5
5	C1-N2-C3-N4 -149°; N2-C1-C9-C10 116°	12.9

**C(=N/[C@H]1NCNc2ncncc21)/c1ccccc1**

conformer	shape	energy above the lowest (kJ/mol)
1	C1-N2-C3-N4 99°; N2-C1-C13-C14 -42°	0.0
2	C1-N2-C3-N4 103°; N2-C1-C13-C14 137°	1.4
3	C1-N2-C3-N4 124°; N2-C1-C13-C14 -57°	2.7
4	C1-N2-C3-N4 139°; N2-C1-C13-C14 -63°	3.0

**C(=N\[C@H]1NCNc2ncncc21)/c1ccccc1**

conformer	shape	energy above the lowest (kJ/mol)
1	C1-N2-C3-N4 7°; N2-C1-C13-C14 2°	0.0
2	C1-N2-C3-N4 127°; N2-C1-C13-C14 -2°	0.9
3	C1-N2-C3-N4 124°; N2-C1-C13-C14 179°	1.8
4	C1-N2-C3-N4 -11°; N2-C1-C13-C14 0°	14.2
5	C1-N2-C3-N4 135°; N2-C1-C13-C14 0°	16.5